# Calculated conformers (isolated molecules, atoms numbered as in the SMILES, hydrogens last, ±0.4 kJ/mol)

## C[S@@](=O)C[C@H]([SiH3])C=O

conformer: shape, energy above the lowest (kJ/mol)
- 1: C1-S2-C4-C5 -68°; S2-C4-C5-Si6 -142°; C4-C5-C7-O8 16°, 0.00
- 2: C1-S2-C4-C5 -112°; S2-C4-C5-Si6 -168°; C4-C5-C7-O8 29°, 2.41
- 3: C1-S2-C4-C5 -174°; S2-C4-C5-Si6 45°; C4-C5-C7-O8 10°, 2.89
- 4: C1-S2-C4-C5 -167°; S2-C4-C5-Si6 -64°; C4-C5-C7-O8 16°, 4.36
- 5: C1-S2-C4-C5 -172°; S2-C4-C5-Si6 -172°; C4-C5-C7-O8 -157°, 9.56

18
C[S@@](=O)C[C@H]([SiH3])C=O conformer 1, 0.00 kJ/mol
C -2.23 0.63 -1.05
S -0.69 1.45 -1.47
O -0.51 2.53 -0.47
C 0.46 0.13 -0.98
C 0.48 -0.10 0.52
Si 2.23 -0.48 1.12
C -0.43 -1.20 0.98
O -0.92 -2.03 0.25
H -2.32 -0.31 -1.58
H -2.27 0.47 0.03
H -3.03 1.31 -1.34
H 1.42 0.48 -1.36
H 0.18 -0.78 -1.52
H 0.20 0.83 1.04
H 3.07 0.69 0.82
H 2.74 -1.66 0.40
H 2.23 -0.74 2.57
H -0.62 -1.23 2.06

18
C[S@@](=O)C[C@H]([SiH3])C=O conformer 2, 2.41 kJ/mol
C 0.13 -1.77 2.10
S 1.09 -1.66 0.59
O 0.30 -2.34 -0.47
C 0.88 0.16 0.29
C 0.02 0.37 -0.94
Si 0.06 2.18 -1.48
C -1.41 -0.04 -0.71
O -1.95 -0.00 0.37
H 0.63 -1.18 2.87
H 0.13 -2.82 2.39
H -0.87 -1.41 1.92
H 0.42 0.61 1.17
H 1.88 0.57 0.16
H 0.40 -0.22 -1.78
H 1.44 2.50 -1.90
H -0.86 2.38 -2.62
H -0.33 3.04 -0.36
H -1.97 -0.35 -1.61

18
C[S@@](=O)C[C@H]([SiH3])C=O conformer 3, 2.89 kJ/mol
C -1.07 2.34 1.34
S -0.03 0.88 1.20
O -0.78 -0.24 1.84
C -0.30 0.61 -0.56
C 0.36 -0.69 -1.01
Si 0.12 -2.26 0.07
C 1.82 -0.51 -1.29
O 2.44 0.49 -1.01
H -1.07 2.63 2.39
H -0.64 3.13 0.73
H -2.07 2.08 1.02
H -1.38 0.56 -0.69
H 0.11 1.46 -1.10
H -0.10 -1.02 -1.95
H 0.95 -2.26 1.28
H 0.63 -3.33 -0.82
H -1.31 -2.50 0.32
H 2.32 -1.37 -1.77

18
C[S@@](=O)C[C@H]([SiH3])C=O conformer 4, 4.36 kJ/mol
C 1.99 -1.93 1.03
S 0.92 -0.52 1.32
O 1.80 0.67 1.49
C 0.27 -0.43 -0.36
C -0.45 0.90 -0.55
Si -1.99 1.11 0.54
C -0.86 1.08 -1.98
O -0.89 0.19 -2.80
H 2.51 -2.14 1.97
H 2.71 -1.66 0.26
H 1.39 -2.78 0.74
H 1.11 -0.51 -1.05
H -0.39 -1.28 -0.51
H 0.21 1.72 -0.28
H -1.59 1.27 1.95
H -2.84 -0.09 0.39
H -2.73 2.30 0.08
H -1.16 2.11 -2.26

## CS[C@@H](C=O)CC(C)C

- 1: C1-S2-C3-C4 -71°; S2-C3-C4-O5 106°; S2-C3-C6-C7 55°; C3-C6-C7-C8 58°, 0.00
- 2: C1-S2-C3-C4 68°; S2-C3-C4-O5 -103°; S2-C3-C6-C7 61°; C3-C6-C7-C8 57°, 1.14
- 3: C1-S2-C3-C4 -68°; S2-C3-C4-O5 104°; S2-C3-C6-C7 172°; C3-C6-C7-C8 -65°, 1.33
- 4: C1-S2-C3-C4 67°; S2-C3-C4-O5 -100°; S2-C3-C6-C7 163°; C3-C6-C7-C8 -178°, 2.43
- 5: C1-S2-C3-C4 68°; S2-C3-C4-O5 -101°; S2-C3-C6-C7 167°; C3-C6-C7-C8 -65°, 4.93

## CS[C@@H](C=O)CC(F)(F)F

- 1: C1-S2-C3-C4 -68°; S2-C3-C4-O5 100°; S2-C3-C6-C7 157°; C3-C6-C7-F8 176°, 0.00
- 2: C1-S2-C3-C4 69°; S2-C3-C4-O5 -98°; S2-C3-C6-C7 174°; C3-C6-C7-F8 179°, 1.82
- 3: C1-S2-C3-C4 -71°; S2-C3-C4-O5 108°; S2-C3-C6-C7 62°; C3-C6-C7-F8 46°, 2.58
- 4: C1-S2-C3-C4 136°; S2-C3-C4-O5 120°; S2-C3-C6-C7 74°; C3-C6-C7-F8 51°, 9.42
- 5: C1-S2-C3-C4 154°; S2-C3-C4-O5 107°; S2-C3-C6-C7 154°; C3-C6-C7-F8 54°, 9.61

17
CS[C@@H](C=O)CC(F)(F)F conformer 1, 0.00 kJ/mol
C 2.33 -0.84 0.12
S 1.19 -1.18 -1.24
C -0.36 -0.51 -0.56
C -0.69 -1.44 0.58
O -0.46 -1.18 1.74
C -0.27 0.95 -0.15
C -1.62 1.61 -0.13
F -1.54 2.87 0.31
F -2.16 1.65 -1.36
F -2.49 0.97 0.65
H 1.97 -1.28 1.05
H 2.49 0.22 0.24
H 3.27 -1.31 -0.16
H -1.08 -0.65 -1.37
H -1.08 -2.42 0.28
H 0.16 1.04 0.85
H 0.35 1.51 -0.85

17
CS[C@@H](C=O)CC(F)(F)F conformer 2, 1.82 kJ/mol
C 2.16 -1.82 -0.27
S 1.31 -0.90 1.01
C 0.12 0.02 -0.01
C -0.83 -1.02 -0.53
O -0.74 -1.52 -1.62
C -0.54 1.06 0.88
C -1.44 1.99 0.11
F -2.02 2.87 0.93
F -2.42 1.32 -0.52
F -0.77 2.68 -0.82
H 1.47 -2.44 -0.84
H 2.69 -1.14 -0.94
H 2.88 -2.46 0.24
H 0.65 0.48 -0.85
H -1.59 -1.36 0.20
H -1.14 0.58 1.65
H 0.21 1.67 1.37

17
CS[C@@H](C=O)CC(F)(F)F conformer 3, 2.58 kJ/mol
C 0.18 1.34 -1.70
S -0.98 -0.02 -1.52
C -0.18 -0.97 -0.19
C 1.05 -1.55 -0.84
O 2.18 -1.16 -0.61
C 0.18 -0.21 1.08
C -1.00 0.38 1.81
F -2.00 -0.50 1.94
F -0.64 0.75 3.05
F -1.50 1.46 1.22
H -0.09 1.84 -2.63
H 0.08 2.05 -0.88
H 1.20 0.98 -1.77
H -0.88 -1.77 0.02
H 0.85 -2.31 -1.61
H 0.67 -0.90 1.77
H 0.88 0.59 0.88

17
CS[C@@H](C=O)CC(F)(F)F conformer 4, 9.42 kJ/mol
C 0.16 -2.31 0.65
S -1.20 -1.13 0.61
C -0.56 0.11 -0.56
C -1.72 0.43 -1.48
O -2.20 1.53 -1.59
C 0.01 1.37 0.06
C 1.35 1.19 0.70
F 2.22 0.59 -0.13
F 1.31 0.46 1.82
F 1.88 2.38 1.03
H -0.17 -3.12 1.29
H 0.36 -2.70 -0.34
H 1.05 -1.86 1.07
H 0.19 -0.41 -1.17
H -2.13 -0.43 -2.03
H 0.13 2.12 -0.72
H -0.67 1.78 0.80

## CS[C@@H](C=O)C[C@@H]1CO1

- 1: C1-S2-C3-C4 -66°; S2-C3-C4-O5 107°; S2-C3-C6-C7 65°; C3-C6-C7-C8 138°, 0.00
- 2: C1-S2-C3-C4 68°; S2-C3-C4-O5 -100°; S2-C3-C6-C7 179°; C3-C6-C7-C8 142°, 2.06
- 3: C1-S2-C3-C4 72°; S2-C3-C4-O5 -101°; S2-C3-C6-C7 70°; C3-C6-C7-C8 141°, 3.38
- 4: C1-S2-C3-C4 -68°; S2-C3-C4-O5 108°; S2-C3-C6-C7 173°; C3-C6-C7-C8 -89°, 3.72
- 5: C1-S2-C3-C4 -65°; S2-C3-C4-O5 108°; S2-C3-C6-C7 64°; C3-C6-C7-C8 -99°, 4.66

19
CS[C@@H](C=O)C[C@@H]1CO1 conformer 1, 0.00 kJ/mol
C -2.08 1.46 0.55
S -0.38 2.01 0.36
C 0.53 0.50 0.81
C 0.23 0.30 2.27
O -0.51 -0.57 2.69
C 0.23 -0.72 -0.05
C 0.68 -0.51 -1.47
C 1.35 -1.57 -2.21
O 2.10 -0.48 -1.65
H -2.24 0.99 1.52
H -2.70 2.36 0.47
H -2.37 0.77 -0.25
H 1.57 0.79 0.70
H 0.68 1.04 2.95
H -0.83 -0.96 -0.01
H 0.76 -1.57 0.37
H 0.16 0.26 -2.03
H 1.52 -2.53 -1.73
H 1.31 -1.58 -3.29

19
CS[C@@H](C=O)C[C@@H]1CO1 conformer 2, 2.06 kJ/mol
C 1.21 -2.69 -1.53
S 1.66 -1.50 -0.25
C 0.27 -0.34 -0.40
C -0.93 -1.11 0.09
O -1.73 -1.62 -0.65
C 0.57 0.88 0.46
C -0.53 1.90 0.37
C -0.95 2.67 1.53
O -1.73 1.56 1.07
H 1.21 -2.21 -2.51
H 1.96 -3.47 -1.51
H 0.23 -3.12 -1.33
H 0.13 -0.08 -1.44
H -1.00 -1.23 1.18
H 1.52 1.32 0.13
H 0.69 0.58 1.50
H -0.71 2.32 -0.61
H -0.45 2.51 2.48
H -1.42 3.63 1.40

19
CS[C@@H](C=O)C[C@@H]1CO1 conformer 3, 3.38 kJ/mol
C -0.15 -3.01 0.17
S 0.58 -1.52 0.87
C -0.57 -0.29 0.20
C -1.84 -0.49 0.99
O -2.80 -1.09 0.58
C 0.01 1.11 0.40
C 1.20 1.36 -0.48
C 1.41 2.66 -1.11
O 0.90 1.55 -1.86
H -0.09 -3.00 -0.91
H 0.42 -3.85 0.56
H -1.19 -3.11 0.48
H -0.75 -0.49 -0.86
H -1.80 -0.09 2.02
H -0.76 1.85 0.15
H 0.28 1.25 1.45
H 2.06 0.73 -0.31
H 0.70 3.45 -0.93
H 2.41 2.97 -1.38

19
CS[C@@H](C=O)C[C@@H]1CO1 conformer 4, 3.72 kJ/mol
C 1.82 1.04 -1.97
S 0.32 0.12 -2.35
C -0.11 -0.53 -0.71
C 0.97 -1.52 -0.40
O 1.84 -1.32 0.42
C -0.32 0.54 0.35
C -0.84 -0.05 1.64
C -2.28 -0.18 1.86
O -1.53 0.86 2.49
H 2.54 0.42 -1.44
H 2.24 1.34 -2.93
H 1.60 1.94 -1.39
H -1.04 -1.07 -0.90
H 0.97 -2.43 -1.02
H -1.02 1.28 -0.01
H 0.63 1.04 0.55
H -0.18 -0.72 2.16
H -2.96 0.16 1.09
H -2.65 -0.94 2.53

## CS[C@@H](C=O)C[C@H]1CO1

- 1: C1-S2-C3-C4 -68°; S2-C3-C4-O5 107°; S2-C3-C6-C7 172°; C3-C6-C7-C8 -136°, 0.00
- 2: C1-S2-C3-C4 -71°; S2-C3-C4-O5 108°; S2-C3-C6-C7 53°; C3-C6-C7-C8 -160°, 3.67
- 3: C1-S2-C3-C4 70°; S2-C3-C4-O5 -101°; S2-C3-C6-C7 176°; C3-C6-C7-C8 -144°, 5.10
- 4: C1-S2-C3-C4 -69°; S2-C3-C4-O5 107°; S2-C3-C6-C7 60°; C3-C6-C7-C8 91°, 5.68
- 5: C1-S2-C3-C4 70°; S2-C3-C4-O5 -102°; S2-C3-C6-C7 -60°; C3-C6-C7-C8 -148°, 6.76

19
CS[C@@H](C=O)C[C@H]1CO1 conformer 1, 0.00 kJ/mol
C -1.64 -2.04 1.16
S -1.30 -0.49 2.01
C 0.07 0.16 1.00
C 1.21 -0.79 1.26
O 1.60 -1.61 0.45
C -0.26 0.34 -0.47
C 0.86 1.05 -1.18
C 0.59 2.13 -2.13
O 1.04 2.42 -0.80
H -0.74 -2.63 1.03
H -2.11 -1.86 0.19
H -2.34 -2.58 1.79
H 0.30 1.12 1.46
H 1.64 -0.74 2.27
H -0.42 -0.63 -0.94
H -1.18 0.92 -0.56
H 1.79 0.50 -1.29
H 1.31 2.34 -2.91
H -0.43 2.41 -2.33

19
CS[C@@H](C=O)C[C@H]1CO1 conformer 2, 3.67 kJ/mol
C -2.04 0.49 -0.82
S -1.75 -1.04 0.08
C 0.00 -1.32 -0.29
C 0.02 -1.71 -1.75
O 0.43 -1.00 -2.63
C 0.94 -0.17 0.02
C 0.83 0.33 1.43
C 1.31 1.67 1.78
O -0.09 1.41 1.65
H -3.12 0.64 -0.81
H -1.70 0.40 -1.85
H -1.55 1.32 -0.32
H 0.25 -2.21 0.30
H -0.45 -2.69 -1.97
H 1.97 -0.51 -0.15
H 0.77 0.65 -0.67
H 0.80 -0.42 2.21
H 1.65 1.87 2.79
H 1.74 2.29 1.00

19
CS[C@@H](C=O)C[C@H]1CO1 conformer 3, 5.10 kJ/mol
C 1.12 -3.03 -0.51
S 1.63 -1.32 -0.72
C 0.21 -0.48 0.02
C 0.31 -0.78 1.49
O -0.35 -1.61 2.06
C 0.32 1.01 -0.28
C -0.88 1.76 0.22
C -1.42 2.90 -0.53
O -2.06 1.62 -0.58
H 1.92 -3.65 -0.90
H 0.95 -3.27 0.54
H 0.21 -3.23 -1.08
H -0.71 -0.89 -0.39
H 1.10 -0.21 2.01
H 1.23 1.41 0.20
H 0.42 1.16 -1.35
H -1.08 1.72 1.28
H -1.98 3.66 -0.01
H -0.93 3.20 -1.44

19
CS[C@@H](C=O)C[C@H]1CO1 conformer 4, 5.68 kJ/mol
C 2.47 0.35 -0.53
S 1.51 0.99 0.85
C -0.16 1.00 0.12
C -0.11 2.09 -0.92
O -0.08 1.87 -2.11
C -0.65 -0.33 -0.42
C -0.70 -1.40 0.63
C -1.92 -1.63 1.41
O -1.56 -2.51 0.34
H 3.51 0.47 -0.24
H 2.28 0.92 -1.44
H 2.27 -0.70 -0.70
H -0.79 1.34 0.95
H -0.02 3.11 -0.52
H -1.65 -0.19 -0.84
H -0.02 -0.64 -1.25
H 0.24 -1.68 1.07
H -1.85 -2.06 2.40
H -2.79 -1.01 1.21

## CS[C@@H](C=O)COC(C)=O

- 1: C1-S2-C3-C4 -64°; S2-C3-C4-O5 112°; S2-C3-C6-O7 64°; C3-C6-O7-C8 -106°; C6-O7-C8-C9 176°, 0.00
- 2: C1-S2-C3-C4 -71°; S2-C3-C4-O5 105°; S2-C3-C6-O7 42°; C3-C6-O7-C8 69°; C6-O7-C8-C9 -177°, 1.13
- 3: C1-S2-C3-C4 -65°; S2-C3-C4-O5 101°; S2-C3-C6-O7 175°; C3-C6-O7-C8 -79°; C6-O7-C8-C9 -180°, 3.17
- 4: C1-S2-C3-C4 150°; S2-C3-C4-O5 109°; S2-C3-C6-O7 167°; C3-C6-O7-C8 -79°; C6-O7-C8-C9 -179°, 6.99
- 5: C1-S2-C3-C4 -67°; S2-C3-C4-O5 108°; S2-C3-C6-O7 64°; C3-C6-O7-C8 -174°; C6-O7-C8-C9 178°, 7.64